Geometry (calculated, gas phase, Å, at the energy minimum)

Cc1scc(N(C)c2ccc(C(F)(F)F)cc2CO)c1C(N)=O, C15H15F3N2O2S

38
Cc1scc(N(C)c2ccc(C(F)(F)F)cc2CO)c1C(N)=O C15H15F3N2O2S
C 0.970 1.658 0.505
C -0.644 -1.638 -1.770
C 2.752 -2.251 0.639
H 3.233 -3.217 0.637
H 0.205 -1.804 -2.431
C -1.403 -0.185 -0.015
C 1.558 -2.069 -0.053
C -4.687 1.699 0.193
H 3.145 0.887 1.827
C -2.527 1.202 -1.940
H 1.126 -2.908 -0.576
F 5.424 -0.355 1.926
C 3.310 -1.196 1.338
H -0.081 1.722 0.773
H -5.405 1.157 -0.419
F 5.207 -2.499 1.832
C -1.620 -0.508 1.296
N -0.289 -0.641 -0.766
H -1.470 -1.253 -2.361
C -3.435 0.898 0.356
H 1.964 2.062 -1.122
F 4.321 -1.390 3.451
C -2.450 0.631 -0.564
N -1.343 1.479 -2.539
S -3.066 0.194 1.875
H -5.134 1.913 1.162
H -4.478 2.636 -0.318
C 0.909 -0.834 -0.060
H -0.997 -1.115 1.931
O -3.604 1.405 -2.481
C 1.507 0.257 0.616
O 1.053 2.151 -0.834
H 1.531 2.308 1.179
H -0.486 1.521 -2.005
H -1.401 1.986 -3.404
H -0.950 -2.589 -1.322
C 4.567 -1.365 2.132
C 2.686 0.051 1.313

Rotational constants (GHz): 0.527, 0.119, 0.113

C=C[C@@H]1CCC[C@@H]1C, C8H14

22
C=C[C@@H]1CCC[C@@H]1C C8H14
H 0.540 -0.415 -2.756
C -0.504 0.021 0.554
H 0.850 0.576 2.175
C 1.071 -1.553 -0.279
C 0.202 0.175 -1.904
C -0.144 -0.743 -0.736
H 2.355 -1.105 1.433
H 1.650 -1.948 -1.114
H -0.659 0.760 -2.223
H 1.111 1.459 0.687
C 1.881 -0.584 0.603
H -0.970 -1.392 -1.033
H -3.360 2.003 0.818
H 1.003 0.869 -1.645
H 2.678 -0.114 0.029
H -3.036 0.355 1.589
C -1.484 1.135 0.397
C -2.690 1.167 0.963
H -0.925 -0.711 1.250
H 0.732 -2.403 0.317
H -1.169 1.973 -0.217
C 0.867 0.475 1.091

Rotational constants (GHz): 3.306, 1.526, 1.270

C=C[C@@H]1CCC[C@H]1C, C8H14

22
C=C[C@@H]1CCC[C@H]1C C8H14
C 2.909 0.521 0.307
C -1.829 -0.056 -0.394
H -2.442 -0.714 1.597
C 1.812 -0.204 0.525
H 2.844 1.553 -0.012
H -0.312 -1.577 -0.411
H -2.576 -0.748 -0.783
H -1.988 0.904 -0.891
H -0.247 0.962 2.328
H 0.433 1.326 0.028
H -0.574 -0.888 -2.802
H 1.083 -0.639 -2.248
C -1.907 0.115 1.135
H -2.443 1.024 1.402
H -0.185 -0.779 2.128
H 3.897 0.105 0.446
C -0.399 -0.517 -0.677
C 0.050 -0.321 -2.112
C -0.441 0.155 1.623
H -0.016 0.733 -2.389
H 1.917 -1.237 0.847
C 0.413 0.280 0.354

Rotational constants (GHz): 2.938, 1.668, 1.158